Calculated conformers (isolated molecules, atoms numbered as in the SMILES, hydrogens last, machine-learned potential, ±0.1 kcal/mol):

CC(=O)Oc1cccc(/C=C/OC(F)(F)F)c1

conformer: shape | relative energy (kcal/mol)
1: C1-C2-O4-C5 -178°; C2-O4-C5-C6 -128°; C8-C9-C10-C11 156°; C10-C11-O12-C13 177°; C11-O12-C13-F14 -180° | 0.00
2: C1-C2-O4-C5 179°; C2-O4-C5-C6 -62°; C8-C9-C10-C11 -162°; C10-C11-O12-C13 -168°; C11-O12-C13-F14 60° | 0.27
3: C1-C2-O4-C5 -180°; C2-O4-C5-C6 -118°; C8-C9-C10-C11 17°; C10-C11-O12-C13 -172°; C11-O12-C13-F14 180° | 0.36
4: C1-C2-O4-C5 179°; C2-O4-C5-C6 -64°; C8-C9-C10-C11 -21°; C10-C11-O12-C13 166°; C11-O12-C13-F14 -60° | 0.36
5: C1-C2-O4-C5 -178°; C2-O4-C5-C6 69°; C8-C9-C10-C11 -16°; C10-C11-O12-C13 173°; C11-O12-C13-F14 -60° | 0.42

CC(=O)Oc1cccc(/C=C\OC(F)(F)F)c1

1: C1-C2-O4-C5 -179°; C2-O4-C5-C6 -65°; C8-C9-C10-C11 -180°; C10-C11-O12-C13 -180°; C11-O12-C13-F14 180° | 0.00
2: C1-C2-O4-C5 179°; C2-O4-C5-C6 -66°; C8-C9-C10-C11 178°; C10-C11-O12-C13 173°; C11-O12-C13-F14 60° | 0.04
3: C1-C2-O4-C5 -178°; C2-O4-C5-C6 -116°; C8-C9-C10-C11 -174°; C10-C11-O12-C13 175°; C11-O12-C13-F14 -60° | 0.12
4: C1-C2-O4-C5 -178°; C2-O4-C5-C6 -120°; C8-C9-C10-C11 178°; C10-C11-O12-C13 -171°; C11-O12-C13-F14 60° | 0.13
5: C1-C2-O4-C5 179°; C2-O4-C5-C6 -123°; C8-C9-C10-C11 -3°; C10-C11-O12-C13 -174°; C11-O12-C13-F14 -59° | 0.19

CC(=O)Oc1cccc(/C=C/c2ccncc2)c1

1: C1-C2-O4-C5 180°; C2-O4-C5-C6 -130°; C8-C9-C10-C11 169°; C10-C11-C12-C13 -179° | 0.00
2: C1-C2-O4-C5 179°; C2-O4-C5-C6 61°; C8-C9-C10-C11 169°; C10-C11-C12-C13 -10° | 0.13
3: C1-C2-O4-C5 -180°; C2-O4-C5-C6 -126°; C8-C9-C10-C11 -4°; C10-C11-C12-C13 -2° | 0.20
4: C1-C2-O4-C5 -179°; C2-O4-C5-C6 -57°; C8-C9-C10-C11 4°; C10-C11-C12-C13 -172° | 0.29

CC(=O)Oc1cccc(/C=C\c2ccncc2)c1

1: C1-C2-O4-C5 -176°; C2-O4-C5-C6 -109°; C8-C9-C10-C11 148°; C10-C11-C12-C13 144° | 0.00
2: C1-C2-O4-C5 176°; C2-O4-C5-C6 108°; C8-C9-C10-C11 -149°; C10-C11-C12-C13 -142° | 0.09
3: C1-C2-O4-C5 180°; C2-O4-C5-C6 -60°; C8-C9-C10-C11 -141°; C10-C11-C12-C13 40° | 1.14
4: C1-C2-O4-C5 179°; C2-O4-C5-C6 99°; C8-C9-C10-C11 -47°; C10-C11-C12-C13 -37° | 1.18
5: C1-C2-O4-C5 -180°; C2-O4-C5-C6 66°; C8-C9-C10-C11 -43°; C10-C11-C12-C13 144° | 1.22

CC(=O)c1cccc(/C=C/Br)c1

1: C1-C2-C4-C5 -1°; C7-C8-C9-C10 166° | 0.00
2: C1-C2-C4-C5 -1°; C7-C8-C9-C10 13° | 0.11
3: C1-C2-C4-C5 -180°; C7-C8-C9-C10 14° | 0.23
4: C1-C2-C4-C5 -177°; C7-C8-C9-C10 -162° | 0.23

CC(=O)c1cccc(/C=C\Br)c1

1: C1-C2-C4-C5 -180°; C7-C8-C9-C10 -151° | 0.00
2: C1-C2-C4-C5 1°; C7-C8-C9-C10 -32° | 0.29